## Computed deprotonation enthalpies (isolated molecules, 298.15 K, machine-learned potential, ±2 kJ/mol)

### O=Cc1nn[nH]n1

ion formed	atom	deprotonation enthalpy (kJ/mol)
O=Cc1nn[n-]n1	N	1335

### CC(C)c1cccc(NC(=O)CBr)c1

ion formed	atom	deprotonation enthalpy (kJ/mol)
CC(C)c1cccc([N-]C(=O)CBr)c1	N	1435
CC(C)c1cccc(NC(=O)[CH-]Br)c1	C	1497

### COC1NC(=O)C1C=O

ion formed	atom	deprotonation enthalpy (kJ/mol)
COC1NC(=O)[C-]1C=O	C	1420
COC1[N-]C(=O)C1C=O	N	1438